## Effects of one substituent (calculated, gas phase, 298.15 K, machine-learned potential, ±2 kJ/mol)

### Bond dissociation enthalpy

substituent: molecule; product; bond dissociation enthalpy (kJ/mol)
hydroxy: COC(=O)c1ccc(O)o1; COC(=O)c1[c]cc(O)o1 + [H]; 504
phenyl: COC(=O)c1ccc(-c2ccccc2)o1; COC(=O)c1[c]cc(-c2ccccc2)o1 + [H]; 505
H: 2-methoxycarbonylfuran, COC(=O)c1ccco1; COC(=O)c1[c]cco1 + [H]; 505
mercapto: COC(=O)c1ccc(S)o1; COC(=O)c1[c]cc(S)o1 + [H]; 504
nitro: COC(=O)c1ccc([N+](=O)[O-])o1; COC(=O)c1[c]cc([N+](=O)[O-])o1 + [H]; 509
carboxy: COC(=O)c1ccc(C(=O)O)o1; COC(=O)c1[c]cc(C(=O)O)o1 + [H]; 508
aminomethyl: COC(=O)c1ccc(CN)o1; COC(=O)c1[c]cc(CN)o1 + [H]; 504
acetyl: COC(=O)c1ccc(C(C)=O)o1; COC(=O)c1[c]cc(C(C)=O)o1 + [H]; 505

substituent: molecule; product; bond dissociation enthalpy (kJ/mol)
fluoro: COC(=O)CCCF; COC(=O)C[CH]CF + [H]; 422
chloro: COC(=O)CCCCl; COC(=O)C[CH]CCl + [H]; 416
cyclopropyl: COC(=O)CCCC1CC1; COC(=O)C[CH]CC1CC1 + [H]; 417
cyano: COC(=O)CCCC#N; COC(=O)C[CH]CC#N + [H]; 423
phenyl: COC(=O)CCCc1ccccc1; COC(=O)C[CH]Cc1ccccc1 + [H]; 418
cyanomethyl: COC(=O)CCCCC#N; COC(=O)C[CH]CCC#N + [H]; 419
ethyl: CCCCCC(=O)OC; CCC[CH]CC(=O)OC + [H]; 417
acetoxy: COC(=O)CCCOC(C)=O; COC(=O)C[CH]COC(C)=O + [H]; 423

### Proton affinity

substituent: molecule; product; proton affinity (kJ/mol)
ethynyl: C#CC(NC(=O)c1ccccc1)C(N)=O; C#CC(NC(=[OH+])c1ccccc1)C(N)=O; 939
hydroxy: NC(=O)C(O)NC(=O)c1ccccc1; NC(=O)C(O)NC(=[OH+])c1ccccc1; 885
hydroxymethyl: NC(=O)C(CO)NC(=O)c1ccccc1; NC(=O)C(CO)NC(=[OH+])c1ccccc1; 902
ethyl: CCC(NC(=O)c1ccccc1)C(N)=O; CCC(NC(=[OH+])c1ccccc1)C(N)=O; 942
methylthio: CSC(NC(=O)c1ccccc1)C(N)=O; CSC(NC(=[OH+])c1ccccc1)C(N)=O; 933
methoxycarbonyl: COC(=O)C(NC(=O)c1ccccc1)C(N)=O; COC(=O)C(NC(=[OH+])c1ccccc1)C(N)=O; 930
cyano: N#CC(NC(=O)c1ccccc1)C(N)=O; N#CC(NC(=[OH+])c1ccccc1)C(N)=O; 897
bromo: NC(=O)C(Br)NC(=O)c1ccccc1; NC(=O)C(Br)NC(=[OH+])c1ccccc1; 907